## Vibrations of C/C(=C\C1CC1)C(F)(F)F, C7H9F3, calculated (gas phase, harmonic)

Frequencies (harmonic, cm-1): 35, 71, 88, 131, 138, 247, 274, 312, 360, 433, 458, 495, 588, 613, 662, 775, 803, 832, 881, 888, 945, 961, 1018, 1056, 1073, 1081, 1106, 1127, 1161, 1201, 1206, 1222, 1235, 1324, 1384, 1423, 1439, 1476, 1491, 1504, 1515, 1742, 3051, 3112, 3149, 3153, 3156, 3166, 3201, 3236, 3250
Zero-point energy: 93.3 kcal/mol
Entropy at 298.15 K (vibrations below 60 cm^-1 counted as 60): 419.5 J/(mol K)
Rotational constants (GHz): 2.610, 0.692, 0.637